## Bonds broken and formed, computed (isolated molecules, 298.15 K, bond dissociation enthalpies in kJ/mol, ±2 kJ/mol)

C=CCCCSC + S → CS + C=CCCCS: ΔH 10 kJ/mol
  broken: C-S in C=CCCCSC 304, S-H in S 380
  formed: C-S in CS 311, S-H in C=CCCCS 363

CCCCP(C)(C)=O + CCl → C + CCC(Cl)CP(C)(C)=O: ΔH -30 kJ/mol
  broken: H-C in CCCCP(C)(C)=O 407, C-Cl in CCl 350
  formed: H-C in C 438, C-Cl in CCC(Cl)CP(C)(C)=O 349

COC(C)=NCCCl + O → CO + CC(O)=NCCCl: ΔH 18 kJ/mol
  broken: C-O in COC(C)=NCCCl 306, O-H in O 496
  formed: C-O in CO 384, O-H in CC(O)=NCCCl 400

C#CCC(=O)C=CC + C → C#CC + CC=CC(C)=O: ΔH -1 kJ/mol
  broken: C-C in C#CCC(=O)C=CC 492, C-H in C 438
  formed: C-C in C#CC 528, C-H in CC=CC(C)=O 403